Conformers, computed (gas phase, atoms numbered as in the SMILES, hydrogens last, from a machine-learned potential, ±0.4 kJ/mol)

**C=CCCOCOCc1ccc(OC)cc1**

conformer,shape,ΔE (kJ/mol)
1,C1-C2-C3-C4 116°; C2-C3-C4-O5 176°; C3-C4-O5-C6 167°; C4-O5-C6-O7 -68°; O5-C6-O7-C8 -63°,0.0
2,C1-C2-C3-C4 125°; C2-C3-C4-O5 68°; C3-C4-O5-C6 176°; C4-O5-C6-O7 70°; O5-C6-O7-C8 74°,2.6
3,C1-C2-C3-C4 -121°; C2-C3-C4-O5 -61°; C3-C4-O5-C6 180°; C4-O5-C6-O7 67°; O5-C6-O7-C8 63°,4.0
4,C1-C2-C3-C4 116°; C2-C3-C4-O5 177°; C3-C4-O5-C6 -175°; C4-O5-C6-O7 -65°; O5-C6-O7-C8 -62°,4.7
5,C1-C2-C3-C4 -120°; C2-C3-C4-O5 -64°; C3-C4-O5-C6 171°; C4-O5-C6-O7 65°; O5-C6-O7-C8 66°,9.6

**C=C(/C=C/CN)c1ccc(N)cc1**

conformer,shape,ΔE (kJ/mol)
1,C1-C2-C3-C4 -169°; C3-C4-C5-N6 123°; C4-C5-N6-H20 176°; C1-C2-C7-C8 -129°; C9-C10-N11-H24 -27°,0.0
2,C1-C2-C3-C4 -168°; C3-C4-C5-N6 124°; C4-C5-N6-H20 175°; C1-C2-C7-C8 -129°; C9-C10-N11-H24 26°,0.2
3,C1-C2-C3-C4 180°; C3-C4-C5-N6 116°; C4-C5-N6-H20 -52°; C1-C2-C7-C8 92°; C9-C10-N11-H24 -27°,2.9
4,C1-C2-C3-C4 -180°; C3-C4-C5-N6 0°; C4-C5-N6-H20 -59°; C1-C2-C7-C8 -91°; C9-C10-N11-H24 156°,3.2
5,C1-C2-C3-C4 -180°; C3-C4-C5-N6 -6°; C4-C5-N6-H20 -66°; C1-C2-C7-C8 89°; C9-C10-N11-H24 -27°,4.3

**C#CCc1cccnc1C(C)(C)C**

conformer,shape,ΔE (kJ/mol)
1,C2-C3-C4-C5 78°; N8-C9-C10-C11 111°,0.0
2,C2-C3-C4-C5 26°; N8-C9-C10-C11 128°,0.0
3,C2-C3-C4-C5 -46°; N8-C9-C10-C11 115°,1.0
4,C2-C3-C4-C5 106°; N8-C9-C10-C11 159°,2.9

**CS(=O)(=O)c1nc(Sc2cc3ccccc3nn2)n[nH]1**

conformer,shape,ΔE (kJ/mol)
1,C1-S2-C5-N6 -57°; N6-C7-S8-C9 47°; C7-S8-C9-C10 -144°,0.0
2,C1-S2-C5-N6 -58°; N6-C7-S8-C9 40°; C7-S8-C9-C10 -135°,0.1
3,C1-S2-C5-N6 -56°; N6-C7-S8-C9 57°; C7-S8-C9-C10 -152°,0.2
4,C1-S2-C5-N6 58°; N6-C7-S8-C9 -35°; C7-S8-C9-C10 132°,0.3
5,C1-S2-C5-N6 58°; N6-C7-S8-C9 -4°; C7-S8-C9-C10 82°,4.6